## Computed geometry (isolated molecules, Å, at the energy minimum)

20
C7H8F2O3
C -0.11 -0.11 -3.54
O 0.60 0.67 -1.36
F 0.37 -0.31 -4.80
O -0.73 -1.51 3.92
H 1.83 -0.35 -2.69
H -1.04 0.88 4.58
H -0.56 -1.03 -3.18
C 0.05 0.00 0.79
C 0.47 -0.41 -0.57
H -0.08 1.06 0.96
H 1.39 1.33 -3.10
O 0.66 -1.54 -0.93
H 0.17 1.41 3.38
C 1.03 0.39 -2.69
C -0.56 -0.60 3.14
H -1.53 1.30 2.92
C -0.14 -0.91 1.74
H 0.00 -1.96 1.52
F -1.07 0.84 -3.62
C -0.75 0.84 3.53

Structure: CC(=O)/C=C/C(=O)OCC(F)F

26
C12H13N
H -1.31 3.30 2.06
C 0.10 -5.07 -0.23
C -0.30 -0.61 -0.21
C 0.15 3.58 0.51
C 0.88 2.94 -0.49
C 0.72 1.58 -0.72
C -1.02 -1.61 0.33
H 1.43 -1.62 -1.15
H 1.10 -3.46 0.67
C -0.88 1.46 1.05
C 0.35 -1.50 -1.25
H -1.72 -1.68 1.16
H 0.02 5.26 1.64
C -0.49 -2.67 -0.62
N 0.26 4.95 0.71
H 0.70 -5.83 0.24
H -0.69 -5.40 -0.90
C 0.31 -3.77 -0.01
H 0.10 -1.27 -2.28
H 1.57 3.52 -1.10
H 1.14 5.35 0.41
C -0.74 2.82 1.28
C -0.16 0.82 0.04
H -1.58 0.89 1.66
H -1.23 -3.08 -1.30
H 1.30 1.10 -1.50

Structure: C=C[C@H]1C=C(c2ccc(N)cc2)C1

18
C5H7N3O3
C -1.76 0.04 1.27
H 1.24 1.18 -3.76
C -0.25 0.13 -0.23
O 0.38 -1.31 3.61
H 1.11 -0.58 -3.91
C 0.54 0.19 -1.46
C 0.55 0.34 -3.78
N -1.56 0.15 -0.07
H 1.17 -1.06 4.09
H 1.40 0.01 1.07
H -2.74 0.02 1.70
O -0.20 0.29 -2.56
H -1.07 -0.01 3.83
N -0.21 -0.03 3.29
O 1.75 0.14 -1.45
C -0.55 -0.02 1.93
N 0.40 0.05 0.96
H -0.19 0.47 -4.56

Structure: COC(=O)c1ncc(NO)[nH]1

29
C11H15NO2
C -0.39 1.59 1.22
H 0.74 1.64 -0.61
H 1.07 3.17 1.36
O -2.08 -1.96 -2.24
H -1.41 1.41 1.55
C 1.54 -1.04 -0.27
H 0.38 -0.04 -2.67
O -0.10 3.17 3.07
H -1.73 -0.14 -0.46
H 0.24 0.84 1.72
H 2.06 -0.26 -0.82
H -0.59 3.73 1.21
C -0.28 1.43 -0.29
N 1.74 -3.06 1.02
H -1.21 -1.40 -3.95
C 0.15 -1.05 -0.16
C 0.41 -3.07 1.12
H 3.36 -2.06 0.25
C -0.70 0.04 -0.77
C 0.04 2.98 1.67
C -0.65 -0.04 -2.30
H -0.02 -3.89 1.67
C 2.28 -2.05 0.32
H 0.46 2.52 3.52
C -1.36 -1.23 -2.87
C -0.42 -2.10 0.55
H -1.49 -2.17 0.66
H -0.92 2.17 -0.78
H -1.12 0.85 -2.74

Structure: O=CC[C@H](CCCO)c1ccncc1

18
C7H5NO4S
H -0.74 -2.22 -1.24
O -0.40 -1.91 2.70
C -0.17 -0.18 -1.71
O 0.94 2.83 1.66
C 0.35 1.17 0.06
H 0.80 2.92 -1.32
H 0.24 0.39 2.04
S -0.35 -0.43 -3.44
N 0.22 1.01 -1.27
H 0.02 0.82 -3.76
H -0.61 -2.70 3.21
O 0.99 3.41 -0.50
C 0.11 0.18 0.99
C 0.79 2.54 0.50
O -0.91 -3.30 1.02
C -0.29 -1.06 0.51
C -0.43 -1.26 -0.86
C -0.57 -2.22 1.41

Structure: O=C(O)c1cc(S)nc(C(=O)O)c1

16
C5H7NO2S
H -2.59 1.30 -4.25
C 1.70 -0.07 2.00
O 2.51 -0.81 1.52
S -2.11 1.34 -3.00
C -0.90 -0.69 -2.00
H -0.33 -0.43 2.38
O 1.98 0.76 3.02
H -1.02 1.01 -0.62
C -0.66 -0.01 -0.74
H 0.36 -1.61 0.14
C -0.01 -0.60 0.27
C 0.25 0.05 1.58
H -0.04 1.10 1.58
H 2.90 0.61 3.25
H -0.53 -1.70 -2.09
N -1.50 -0.24 -3.04

Structure: O=C(O)C/C=C/C=N\S